Conformers of CC(C)(CCc1ccccc1)S(C)(=O)=O, calculated (gas phase, atoms numbered as in the SMILES, hydrogens last, from a machine-learned potential, ±0.1 kcal/mol)

{"conformer": "1", "shape": "C1-C2-C4-C5 -69°; C2-C4-C5-C6 175°; C4-C5-C6-C7 -96°; C1-C2-S12-C13 -64°", "relative_energy_kcal_per_mol": 0.00}
{"conformer": "2", "shape": "C1-C2-C4-C5 -180°; C2-C4-C5-C6 -175°; C4-C5-C6-C7 -85°; C1-C2-S12-C13 -50°", "relative_energy_kcal_per_mol": 0.13}
{"conformer": "3", "shape": "C1-C2-C4-C5 -170°; C2-C4-C5-C6 -176°; C4-C5-C6-C7 97°; C1-C2-S12-C13 -64°", "relative_energy_kcal_per_mol": 0.46}
{"conformer": "4", "shape": "C1-C2-C4-C5 174°; C2-C4-C5-C6 67°; C4-C5-C6-C7 -117°; C1-C2-S12-C13 51°", "relative_energy_kcal_per_mol": 0.46}
{"conformer": "5", "shape": "C1-C2-C4-C5 -63°; C2-C4-C5-C6 180°; C4-C5-C6-C7 -89°; C1-C2-S12-C13 61°", "relative_energy_kcal_per_mol": 0.55}